Bonds broken and formed, computed (isolated molecules, 298.15 K, bond dissociation enthalpies in kJ/mol, ±2 kJ/mol):

C1SCC(C2CC2)S1 + chloromethane (CCl) → methane (C) + ClC1SCSC1C1CC1; broken H-C in C1SCC(C2CC2)S1 382.3, C-Cl in chloromethane (CCl) 349.7; formed H-C in methane (C) 438.0, C-Cl in ClC1SCSC1C1CC1 313.2; ΔH 732.0 - 751.2 = -19.2 kJ/mol

C=CCC1CSCS1 + chloromethane (CCl) → CC1CSCS1 + C=CCCl; broken C-C in C=CCC1CSCS1 281.7, C-Cl in chloromethane (CCl) 349.7; formed C-C in CC1CSCS1 341.7, C-Cl in C=CCCl 290.4; ΔH 631.4 - 632.1 = -0.7 kJ/mol

CC#CC1CSCS1 + hydrogen chloride (Cl) → CC#CCl + C1CSCS1; broken C-C in CC#CC1CSCS1 477.5, Cl-H in hydrogen chloride (Cl) 431.1; formed C-Cl in CC#CCl 458.8, C-H in C1CSCS1 382.3; ΔH 908.6 - 841.1 = 67.5 kJ/mol